Geometry and vibrations of CC[C@@H]1CCC[C@@H](S)N1, C7H15NS, computed (isolated molecules, Å, at the energy minimum)

Harmonic vibrations (cm^-1): 81, 101, 149, 206, 216, 237, 270, 334, 356, 392, 468, 481, 501, 592, 633, 746, 798, 831, 857, 884, 904, 942, 950, 1010, 1042, 1066, 1078, 1123, 1127, 1156, 1179, 1208, 1234, 1293, 1302, 1311, 1323, 1343, 1368, 1381, 1389, 1398, 1417, 1419, 1476, 1484, 1490, 1496, 1505, 1508, 1527, 2714, 2921, 3027, 3030, 3034, 3036, 3039, 3075, 3076, 3081, 3086, 3109, 3110, 3116, 3540
Zero-point energy: 566 kJ/mol
Entropy at 298.15 K (vibrations below 60 cm^-1 counted as 60): 404.5 J/(mol K)
Rotational constants (GHz): 1.852, 1.025, 0.770

24
C7H15NS
C 0.10 1.90 2.32
C -0.17 1.88 0.82
C 0.17 0.56 0.15
C 0.00 0.64 -1.36
C 0.28 -0.70 -2.02
C -0.58 -1.79 -1.39
C -0.44 -1.81 0.13
S 1.14 -2.60 0.68
N -0.70 -0.49 0.67
H 1.14 1.63 2.53
H -0.54 1.20 2.86
H -0.08 2.89 2.74
H -1.22 2.11 0.63
H 0.42 2.67 0.34
H 1.23 0.34 0.37
H 0.67 1.41 -1.76
H -1.03 0.95 -1.57
H 1.34 -0.96 -1.91
H 0.09 -0.65 -3.09
H -1.63 -1.58 -1.61
H -0.34 -2.77 -1.79
H -1.17 -2.49 0.56
H 1.99 -1.80 0.03
H -0.63 -0.53 1.67